**Calculated electron affinities of radicals (gas phase, 298.15 K, ±2 kJ/mol)**

radical             anion                electron affinity (kJ/mol)
CCC(C)([O])OC       CCC(C)([O-])OC       233
CCC([O])(CP(C)C)OC  CCC([O-])(CP(C)C)OC  260